Computed conformers (isolated molecules, atoms numbered as in the SMILES, hydrogens last, machine-learned potential, ±0.4 kJ/mol)

**O=S(=O)(O)O[C@H]1CCC[C@@H](O)C1**

conformer	shape	energy above the lowest (kJ/mol)
1	O1-S2-O4-H13 163°; O1-S2-O5-C6 39°; S2-O5-C6-C7 141°; C9-C10-O11-H22 -179°; O5 on C6 equatorial; O11 on C10 equatorial	0.00
2	O1-S2-O4-H13 -159°; O1-S2-O5-C6 -26°; S2-O5-C6-C7 163°; C9-C10-O11-H22 -61°; O5 on C6 equatorial; O11 on C10 equatorial	2.17
3	O1-S2-O4-H13 -26°; O1-S2-O5-C6 -72°; S2-O5-C6-C7 137°; C9-C10-O11-H22 -180°; O5 on C6 equatorial; O11 on C10 equatorial	5.87
4	O1-S2-O4-H13 161°; O1-S2-O5-C6 -69°; S2-O5-C6-C7 137°; C9-C10-O11-H22 -178°; O5 on C6 equatorial; O11 on C10 equatorial	6.17

**C1C[C@H]2N[C@H]2S1**

conformer	shape	energy above the lowest (kJ/mol)
1	differs in other angles	0.00
2	differs in other angles	0.61
3	differs in other angles	10.96
4	differs in other angles	15.47

**O=[N+]([O-])c1cocc1/N=N/c1cn(/C(Cl)=N\C2CCCC2)cn1**

conformer	shape	energy above the lowest (kJ/mol)
1	O1-N2-C4-C5 170°; C7-C8-N9-N10 -24°; N9-N10-C11-C12 -1°; C12-N13-C14-Cl15 -142°; C14-N16-C17-C18 -108°	0.00
2	O1-N2-C4-C5 -8°; C7-C8-N9-N10 -20°; N9-N10-C11-C12 -1°; C12-N13-C14-Cl15 -141°; C14-N16-C17-C18 136°	0.48
3	O1-N2-C4-C5 -140°; C7-C8-N9-N10 -156°; N9-N10-C11-C12 178°; C12-N13-C14-Cl15 140°; C14-N16-C17-C18 -140°	3.29
4	O1-N2-C4-C5 -9°; C7-C8-N9-N10 -15°; N9-N10-C11-C12 6°; C12-N13-C14-Cl15 45°; C14-N16-C17-C18 -114°	3.38
5	O1-N2-C4-C5 166°; C7-C8-N9-N10 -25°; N9-N10-C11-C12 -180°; C12-N13-C14-Cl15 -41°; C14-N16-C17-C18 -139°	7.26

**O=[N+]([O-])c1cnc2cc(CO)ccc2c1**

conformer	shape	energy above the lowest (kJ/mol)
1	O1-N2-C4-C5 1°; C8-C9-C10-O11 -129°; C9-C10-O11-H20 62°	0.00
2	O1-N2-C4-C5 -179°; C8-C9-C10-O11 -141°; C9-C10-O11-H20 -174°	3.32